## Bond dissociation enthalpy by substituent, calculated (isolated molecules, 298.15 K, ±0.5 kcal/mol)

{"substituent": "4-cyanophenyl", "molecule": "N#Cc1ccc(C(N)(O)CC(N)=O)cc1", "product": "N#Cc1ccc([C](N)CC(N)=O)cc1 + [OH]", "bond_dissociation_enthalpy_kcal_per_mol": 84.8}
{"substituent": "4-methylphenyl", "molecule": "Cc1ccc(C(N)(O)CC(N)=O)cc1", "product": "Cc1ccc([C](N)CC(N)=O)cc1 + [OH]", "bond_dissociation_enthalpy_kcal_per_mol": 86.1}
{"substituent": "4-methoxyphenyl", "molecule": "COc1ccc(C(N)(O)CC(N)=O)cc1", "product": "COc1ccc([C](N)CC(N)=O)cc1 + [OH]", "bond_dissociation_enthalpy_kcal_per_mol": 86.9}
{"substituent": "4-fluorophenyl", "molecule": "NC(=O)CC(N)(O)c1ccc(F)cc1", "product": "N[C](CC(N)=O)c1ccc(F)cc1 + [OH]", "bond_dissociation_enthalpy_kcal_per_mol": 87.1}
{"substituent": "H", "molecule": "NC(=O)CC(N)O", "product": "N[CH]CC(N)=O + [OH]", "bond_dissociation_enthalpy_kcal_per_mol": 95.5}
{"substituent": "acetoxy", "molecule": "CC(=O)OC(N)(O)CC(N)=O", "product": "CC(=O)O[C](N)CC(N)=O + [OH]", "bond_dissociation_enthalpy_kcal_per_mol": 100.3}

{"substituent": "4-fluorophenyl", "molecule": "N#CCCc1ccc(F)cc1", "product": "N#CC[CH]c1ccc(F)cc1 + [H]", "bond_dissociation_enthalpy_kcal_per_mol": 89.6}
{"substituent": "cyano", "molecule": "N#CCCC#N", "product": "N#C[CH]CC#N + [H]", "bond_dissociation_enthalpy_kcal_per_mol": 94.5}
{"substituent": "dihydroxyboryl", "molecule": "N#CCCB(O)O", "product": "N#CC[CH]B(O)O + [H]", "bond_dissociation_enthalpy_kcal_per_mol": 95.7}
{"substituent": "carbamoyl", "molecule": "N#CCCC(N)=O", "product": "N#CC[CH]C(N)=O + [H]", "bond_dissociation_enthalpy_kcal_per_mol": 96.1}
{"substituent": "trimethylsilyl", "molecule": "C[Si](C)(C)CCC#N", "product": "C[Si](C)(C)[CH]CC#N + [H]", "bond_dissociation_enthalpy_kcal_per_mol": 98.0}
{"substituent": "acetoxy", "molecule": "CC(=O)OCCC#N", "product": "CC(=O)O[CH]CC#N + [H]", "bond_dissociation_enthalpy_kcal_per_mol": 99.6}
{"substituent": "carboxymethyl", "molecule": "N#CCCCC(=O)O", "product": "N#CC[CH]CC(=O)O + [H]", "bond_dissociation_enthalpy_kcal_per_mol": 101.2}
{"substituent": "H", "molecule": "CCC#N", "product": "[CH2]CC#N + [H]", "bond_dissociation_enthalpy_kcal_per_mol": 102.9}